Isomers of C6H5NO4 (calculated, gas phase, 298.15 K, ±0.2 kcal/mol):

isomer,enthalpy above the lowest of these (kcal/mol)
N#C[C@H](O)/C=C\C(=O)C(=O)O,1.0
N#C[C@H](O)/C=C/C(=O)C(=O)O,0.0